Conformers of CC(=O)O[C@@H]1C[C@H](S(C)(=O)=O)OC1=O (calculated, isolated molecules, atoms numbered as in the SMILES, hydrogens last, ±0.4 kJ/mol)

conformer: shape, ΔE (kJ/mol)
1: C1-C2-O4-C5 -178°; C2-O4-C5-C6 -83°; C6-C7-S8-C9 -170°, 0.0
2: C1-C2-O4-C5 177°; C2-O4-C5-C6 68°; C6-C7-S8-C9 -75°, 0.1
3: C1-C2-O4-C5 179°; C2-O4-C5-C6 -75°; C6-C7-S8-C9 -173°, 0.4
4: C1-C2-O4-C5 -176°; C2-O4-C5-C6 -151°; C6-C7-S8-C9 -171°, 0.8
5: C1-C2-O4-C5 178°; C2-O4-C5-C6 70°; C6-C7-S8-C9 -169°, 6.0